Conformers of CS[C@@H]1C[C@@H]2[C@H](CCO1)[C@H](CO)[C@@H](B(O)O)C[C@H]2/C=N\OCO (calculated, gas phase, atoms numbered as in the SMILES, hydrogens last, ±0.4 kJ/mol)

{"conformer": "1", "shape": "C1-S2-C3-C4 -172°; C6-C10-C11-O12 -85°; C10-C11-O12-H39 169°; C10-C13-B14-O15 107°; C13-B14-O15-H41 1°; C4 on C5 equatorial; C7 on C6 axial; C11 on C10 equatorial; B14 on C13 equatorial; C19 on C18 equatorial; hydrogen bond O16-H···O12 1.95 Å", "relative_energy_kj_per_mol": 0.00}
{"conformer": "2", "shape": "C1-S2-C3-C4 -173°; C6-C10-C11-O12 56°; C10-C11-O12-H39 174°; C10-C13-B14-O15 6°; C13-B14-O15-H41 -179°", "relative_energy_kj_per_mol": 9.07}
{"conformer": "3", "shape": "C1-S2-C3-C4 -72°; C6-C10-C11-O12 170°; C10-C11-O12-H39 -64°; C10-C13-B14-O15 73°; C13-B14-O15-H41 0°; C4 on C5 equatorial; C7 on C6 axial; C11 on C10 equatorial; B14 on C13 equatorial; C19 on C18 equatorial", "relative_energy_kj_per_mol": 14.72}
{"conformer": "4", "shape": "C1-S2-C3-C4 -175°; C6-C10-C11-O12 47°; C10-C11-O12-H39 56°; C10-C13-B14-O15 -127°; C13-B14-O15-H41 -178°; C4 on C5 equatorial; C7 on C6 axial; C11 on C10 equatorial; B14 on C13 equatorial; C19 on C18 equatorial", "relative_energy_kj_per_mol": 15.75}
{"conformer": "5", "shape": "C1-S2-C3-C4 60°; C6-C10-C11-O12 48°; C10-C11-O12-H39 64°; C10-C13-B14-O15 -143°; C13-B14-O15-H41 -176°; C4 on C5 equatorial; C7 on C6 axial; C11 on C10 equatorial; B14 on C13 equatorial; C19 on C18 equatorial", "relative_energy_kj_per_mol": 20.55}